Conformers of NC(=O)/C(=N/O)NN[C@@]1(S)[C@H](N)[C@@H](O)CC[C@@]1(NO)OC1CC1, calculated (isolated molecules, atoms numbered as in the SMILES, hydrogens last, ±0.1 kcal/mol):

conformer,shape,relative energy (kcal/mol)
1,H24-N1-C2-O3 -7°; N1-C2-C4-N5 -12°; C4-N5-O6-H26 11°; C2-C4-N7-N8 143°; C4-N7-N8-C9 -88°; N8 on C9 equatorial; S10 on C9 axial; N12 on C11 equatorial; O14 on C13 equatorial; N18 on C17 equatorial; O20 on C17 axial; hydrogen bond N7-H···O19 1.85 Å; hydrogen bond O14-H···N12 2.16 Å; hydrogen bond O19-H···O3 1.90 Å,0.00
2,H24-N1-C2-O3 177°; N1-C2-C4-N5 7°; C4-N5-O6-H26 176°; C2-C4-N7-N8 -158°; C4-N7-N8-C9 107°; N8 on C9 equatorial; S10 on C9 axial; N12 on C11 equatorial; O14 on C13 equatorial; N18 on C17 equatorial; O20 on C17 axial; hydrogen bond N7-H···O20 1.93 Å; hydrogen bond N8-H···O19 2.18 Å; hydrogen bond N12-H···O6 2.15 Å,5.29
3,H24-N1-C2-O3 -5°; N1-C2-C4-N5 -4°; C4-N5-O6-H26 -34°; C2-C4-N7-N8 134°; C4-N7-N8-C9 146°; N8 on C9 equatorial; S10 on C9 axial; N12 on C11 equatorial; O14 on C13 equatorial; N18 on C17 equatorial; O20 on C17 axial; hydrogen bond O6-H···N12 1.82 Å; hydrogen bond N7-H···O3 2.13 Å; hydrogen bond N8-H···O6 2.13 Å,5.98
4,H24-N1-C2-O3 -178°; N1-C2-C4-N5 -4°; C4-N5-O6-H26 176°; C2-C4-N7-N8 147°; C4-N7-N8-C9 150°; N8 on C9 equatorial; S10 on C9 axial; N12 on C11 equatorial; O14 on C13 equatorial; N18 on C17 equatorial; O20 on C17 axial; hydrogen bond N7-H···O20 2.08 Å; hydrogen bond N8-H···O6 1.98 Å,7.99
5,H24-N1-C2-O3 -176°; N1-C2-C4-N5 -5°; C4-N5-O6-H26 179°; C2-C4-N7-N8 146°; C4-N7-N8-C9 167°; N8 on C9 equatorial; S10 on C9 axial; N12 on C11 equatorial; O14 on C13 equatorial; N18 on C17 equatorial; O20 on C17 axial; hydrogen bond N7-H···N12 2.02 Å; hydrogen bond N8-H···O6 1.95 Å,9.64